**Enthalpies of isomers (calculated, isolated molecules, 298.15 K)**

**C12H22BNO5S (±0.013 eV)**

{"isomer": "CCO[C@@]12CC[C@@H](B(O)O)[C@@H]1[C@](NC(C)=O)(SC)CO2", "delta_h_relative_to_the_lowest_isomer_listed_ev": 0.067}
{"isomer": "CCO[C@@]12CC[C@@H](B(O)O)[C@@H]1[C@@](NC(C)=O)(SC)CO2", "delta_h_relative_to_the_lowest_isomer_listed_ev": 0.000}

**C12H16O2 (±0.01 eV)**

{"isomer": "COc1ccc(/C=C(/C)CCO)cc1", "delta_h_relative_to_the_lowest_isomer_listed_ev": 0.001}
{"isomer": "COc1ccc(/C=C(\\C)CCO)cc1", "delta_h_relative_to_the_lowest_isomer_listed_ev": 0.000}

**C12H16F5NO3 (±0.013 eV)**

{"isomer": "COC(=O)C1([C@@](C)(CC(F)(F)F)[C@H](C=O)C(N)(F)F)CC1", "delta_h_relative_to_the_lowest_isomer_listed_ev": 0.000}
{"isomer": "COC(=O)C1([C@@](C)(CC(F)(F)F)[C@@H](C=O)C(N)(F)F)CC1", "delta_h_relative_to_the_lowest_isomer_listed_ev": 0.046}

**C13H17N5O5 (±0.014 eV)**

{"isomer": "COC(=O)c1ccc(CN[C@@]2([N+](=O)[O-])OCC[C@@H]3CN[C@H]32)nn1", "delta_h_relative_to_the_lowest_isomer_listed_ev": 0.380}
{"isomer": "COC(=O)c1ccc(CN[C@@]2([N+](=O)[O-])OCC[C@H]3CN[C@@H]32)nn1", "delta_h_relative_to_the_lowest_isomer_listed_ev": 0.507}
{"isomer": "COC(=O)c1ccc(CN[C@@]2([N+](=O)[O-])OCC[C@H]3CN[C@H]32)nn1", "delta_h_relative_to_the_lowest_isomer_listed_ev": 0.000}
{"isomer": "COC(=O)c1ccc(CN[C@@]2([N+](=O)[O-])OCC[C@@H]3CN[C@@H]32)nn1", "delta_h_relative_to_the_lowest_isomer_listed_ev": 0.131}

**C8H8N2O3 (±0.02 eV)**

{"isomer": "C=Cc1cc(OC)nnc1C(=O)O", "delta_h_relative_to_the_lowest_isomer_listed_ev": 1.410}
{"isomer": "NC(=O)c1cc(C=O)nc(CO)c1", "delta_h_relative_to_the_lowest_isomer_listed_ev": 0.000}
{"isomer": "Nc1ccccc1C(=O)O/C=N\\O", "delta_h_relative_to_the_lowest_isomer_listed_ev": 1.296}
{"isomer": "C#Cc1oc(N)c(/C=N/O)c1CO", "delta_h_relative_to_the_lowest_isomer_listed_ev": 3.940}
{"isomer": "O=[N+]([O-])Cc1ccccc1/C=N/O", "delta_h_relative_to_the_lowest_isomer_listed_ev": 4.316}

**C11H10F3NO2 (±0.012 eV)**

{"isomer": "C=CO[C@@H](/C=C/c1ccncc1)OC(F)(F)F", "delta_h_relative_to_the_lowest_isomer_listed_ev": 0.000}
{"isomer": "C=CO[C@@H](/C=C\\c1ccncc1)OC(F)(F)F", "delta_h_relative_to_the_lowest_isomer_listed_ev": 0.059}

**C11H18N2O2SSi (±0.012 eV)**

{"isomer": "CSc1cnc(/C(C)=N/O)c(O)c1[Si](C)(C)C", "delta_h_relative_to_the_lowest_isomer_listed_ev": 0.000}
{"isomer": "CSc1cnc(/C(C)=N\\O)c(O)c1[Si](C)(C)C", "delta_h_relative_to_the_lowest_isomer_listed_ev": 0.240}

**C9H12O4 (±0.01 eV)**

{"isomer": "COC(=O)/C=C\\[C@@H]1C[C@H]1C(=O)OC", "delta_h_relative_to_the_lowest_isomer_listed_ev": 0.007}
{"isomer": "COC(=O)/C=C\\[C@@H]1C[C@@H]1C(=O)OC", "delta_h_relative_to_the_lowest_isomer_listed_ev": 0.013}
{"isomer": "COC(=O)/C=C/[C@@H]1C[C@@H]1C(=O)OC", "delta_h_relative_to_the_lowest_isomer_listed_ev": 0.004}
{"isomer": "COC(=O)/C=C/[C@@H]1C[C@H]1C(=O)OC", "delta_h_relative_to_the_lowest_isomer_listed_ev": 0.000}